**Enthalpies of isomers of C5H6FNO2S, calculated (gas phase, 298.15 K, from a machine-learned potential, ±1.9 kJ/mol)**

isomer	ΔH relative to the lowest isomer listed (kJ/mol)
OCCOc1csc(F)n1	0.0
ONc1ccsc1OCF	151.9